Reaction energies, calculated (isolated molecules, 298.15 K, from a machine-learned potential, ±0.6 kcal/mol)

{"reaction": "propene, C=CC + CNC(=O)CN ⇌ C=CC(N)C(=O)NC + methane, C", "heat_of_reaction_kcal_per_mol": -4.5, "delta_g_kcal_per_mol": -1.9}
{"reaction": "C=CC(N)C(=O)O + methylamine, CN ⇌ C=CC(N)C(=O)NC + water, O", "heat_of_reaction_kcal_per_mol": -9.0, "delta_g_kcal_per_mol": -8.6}
{"reaction": "CNC(=O)C(N)C(C)O ⇌ C=CC(N)C(=O)NC + water, O", "heat_of_reaction_kcal_per_mol": 15.6, "delta_g_kcal_per_mol": 3.8}
{"reaction": "CNC(=O)C(N)C(Br)CBr ⇌ C=CC(N)C(=O)NC + bromine, BrBr", "heat_of_reaction_kcal_per_mol": 29.4, "delta_g_kcal_per_mol": 17.5}
{"reaction": "FC1CC(Br)C(Cl)O1 + hydrogen chloride, Cl ⇌ FC1CC(Br)CO1 + chlorine, ClCl", "heat_of_reaction_kcal_per_mol": 30.9, "delta_g_kcal_per_mol": 30.0}
{"reaction": "FC1C=CCO1 + hydrogen bromide, Br ⇌ FC1CC(Br)CO1", "heat_of_reaction_kcal_per_mol": -16.2, "delta_g_kcal_per_mol": -5.7}
{"reaction": "NC1COC(F)C1 + hydrogen bromide, Br ⇌ FC1CC(Br)CO1 + ammonia, N", "heat_of_reaction_kcal_per_mol": -2.8, "delta_g_kcal_per_mol": -3.5}
{"reaction": "FC1CC=CO1 + hydrogen bromide, Br ⇌ FC1CC(Br)CO1", "heat_of_reaction_kcal_per_mol": -13.7, "delta_g_kcal_per_mol": -3.3}
{"reaction": "CC1OC1CC(N)=O ⇌ CC1OC1CC#N + water, O", "heat_of_reaction_kcal_per_mol": 19.6, "delta_g_kcal_per_mol": 8.0}
{"reaction": "N#CCC1OC1CCl + hydrogen chloride, Cl ⇌ CC1OC1CC#N + chlorine, ClCl", "heat_of_reaction_kcal_per_mol": 25.8, "delta_g_kcal_per_mol": 25.3}
{"reaction": "CC(O)C(O)CC#N ⇌ CC1OC1CC#N + water, O", "heat_of_reaction_kcal_per_mol": 23.1, "delta_g_kcal_per_mol": 11.9}
{"reaction": "hydrogen cyanide, C#N + CCC1OC1C ⇌ CC1OC1CC#N + methane, C", "heat_of_reaction_kcal_per_mol": -8.3, "delta_g_kcal_per_mol": -8.1}
{"reaction": "Oc1n[nH]c(Cl)c1Cl + hydrogen chloride, Cl ⇌ Oc1cc(Cl)[nH]n1 + chlorine, ClCl", "heat_of_reaction_kcal_per_mol": 24.0, "delta_g_kcal_per_mol": 23.7}
{"reaction": "O=[N+]([O-])c1c(O)n[nH]c1Cl + water, O ⇌ Oc1cc(Cl)[nH]n1 + nitric acid, O[N+](=O)[O-]", "heat_of_reaction_kcal_per_mol": 26.5, "delta_g_kcal_per_mol": 24.6}